Computed geometry (isolated molecules, Å, at the energy minimum)

25
C9H15N
H 0.478 -2.873 2.048
C 2.078 -1.417 0.445
H -2.127 -0.039 -1.097
C 0.864 -2.251 -0.019
H -2.794 1.048 -2.408
H 2.497 -0.692 -0.252
C -0.604 1.251 -2.058
H -0.826 -1.830 1.423
C -2.011 0.854 -1.691
H 0.192 0.608 -1.713
H 1.680 -0.785 2.571
H 2.878 -2.043 0.833
C -1.362 2.030 -1.024
H 1.056 -3.270 -0.347
C 0.236 -2.051 1.378
C 1.190 -0.860 1.599
H -0.157 2.695 0.620
H -1.819 2.250 1.046
C -0.960 1.970 0.432
H -1.714 3.006 -1.330
H 1.318 1.319 1.296
C 0.623 0.470 1.231
H 0.289 -1.732 -0.784
N -0.566 0.629 0.821
H -0.438 1.712 -3.020
SMILES: C(=N\CC1CC1)/C1CCC1

18
C6H8FNOS
H 0.199 -0.944 -2.440
C 1.312 1.639 1.968
H -3.106 -0.491 -0.675
N 2.129 2.431 1.760
H -0.691 1.019 1.949
C 0.816 -0.858 -1.557
H -2.078 -1.536 0.336
H -1.907 -1.562 -1.436
H 0.294 0.334 3.251
O -1.203 0.152 -0.501
S 0.583 -0.883 1.235
H 2.057 0.800 -0.677
C 0.108 -0.249 -0.362
F 0.641 1.536 -1.934
H 1.560 -1.625 -1.410
C 1.115 0.546 -1.138
C -2.120 -0.931 -0.571
C 0.291 0.622 2.202
SMILES: CO[C@@]1(SCC#N)C[C@H]1F

28
C11H15NO
H 1.299 -2.802 -4.118
H -1.067 3.532 -0.194
H -1.402 1.109 -0.081
C -0.457 2.933 0.479
H 2.546 -2.138 -2.163
H 1.174 1.923 0.230
H -0.266 3.531 1.376
H 0.012 2.358 3.250
C -0.849 -1.320 -0.541
C 1.589 -1.905 -1.715
N 0.456 -2.952 -3.589
H -1.732 -2.251 -2.257
O 0.751 2.668 -0.208
H -2.155 1.914 1.299
H -0.360 -2.829 -4.164
C 1.538 -1.268 -0.484
C 0.412 -2.255 -2.379
H 0.339 0.719 3.822
C -0.389 0.814 1.798
C 0.307 -0.278 1.440
H 2.464 -1.008 0.013
C -1.199 1.648 0.841
H -1.807 -1.124 -0.078
H 0.936 -0.736 2.199
C -0.329 1.322 3.210
C 0.322 -0.944 0.122
H -1.323 1.299 3.661
C -0.809 -1.962 -1.770
SMILES: C/C(=C/c1ccc(N)cc1)CCO

28
C11H15NO
C 0.907 2.077 2.721
H 0.327 -2.378 -3.316
N 1.454 2.995 3.620
C -0.247 0.328 0.823
H 1.691 0.383 -0.105
C -0.414 1.646 2.859
H -1.005 1.993 3.697
H -0.434 0.561 -3.189
H 0.300 1.219 -1.720
H 1.029 2.983 4.531
O 0.152 -3.457 -1.556
H -1.585 -1.300 0.323
C 1.080 0.750 0.707
H 1.043 -0.142 -2.558
H 0.371 -2.773 -0.915
H 2.457 2.962 3.685
H -2.209 -2.206 -1.631
C -0.888 -0.597 -0.124
H -1.905 -1.322 -3.133
C -0.971 0.781 1.931
H -1.995 0.454 2.060
C -1.434 -1.738 -2.239
C 1.649 1.611 1.636
C -0.749 -0.648 -1.461
H 2.680 1.920 1.521
C -0.441 -2.814 -2.668
H -0.952 -3.591 -3.234
C 0.089 0.303 -2.267
SMILES: C/C(=C\c1ccc(N)cc1)CCO

15
C5H7NOS
O -0.140 0.997 -1.620
H 1.275 -1.406 0.645
C -2.468 -0.990 1.151
C 1.877 -0.939 -0.129
C -1.624 -0.310 0.219
H 2.902 -1.292 -0.052
H 1.486 -1.187 -1.112
C 0.219 1.282 -0.293
S 1.946 0.849 0.087
N -3.150 -1.553 1.899
H 0.185 2.357 -0.088
H -0.597 0.802 1.682
H 0.550 1.349 -2.188
C -0.714 0.578 0.630
H -1.748 -0.538 -0.829
SMILES: CS[C@@H](O)/C=C/C#N

20
C9H9BrO
C 0.253 -0.599 -1.679
H 0.011 -1.480 -3.675
H 2.819 1.558 1.797
H 1.110 -1.223 -1.403
C 1.787 1.237 1.753
Br -2.749 -2.455 -4.030
C 1.316 0.633 0.587
H 1.329 1.894 3.743
C -1.806 -1.607 -2.639
C 0.954 1.427 2.845
H 0.644 0.355 -2.049
C -0.010 0.217 0.525
H -1.035 1.147 3.612
C -0.373 1.007 2.769
H -2.394 -1.427 -1.756
C -0.528 -1.272 -2.759
H 1.986 0.496 -0.247
C -0.856 0.406 1.619
H -1.881 0.074 1.545
O -0.577 -0.386 -0.559
SMILES: Br/C=C/COc1ccccc1